Computed deprotonation enthalpy by substituent (gas phase, 298.15 K, from a machine-learned potential, ±2 kJ/mol)

substituent,molecule,product,deprotonation enthalpy (kJ/mol)
nitro,O=[N+]([O-])C1CCN(S)CC1,O=[N+]([O-])[C-]1CCN(S)CC1,1470
formyl,O=CC1CCN(S)CC1,O=C[C-]1CCN(S)CC1,1496
acetyl,CC(=O)C1CCN(S)CC1,CC(=O)[C-]1CCN(S)CC1,1515
carboxy,O=C(O)C1CCN(S)CC1,O=C(O)[C-]1CCN(S)CC1,1517
methylsulfonyl,CS(=O)(=O)C1CCN(S)CC1,CS(=O)(=O)[C-]1CCN(S)CC1,1520
methoxycarbonyl,COC(=O)C1CCN(S)CC1,COC(=O)[C-]1CCN(S)CC1,1530
cyano,N#CC1CCN(S)CC1,N#C[C-]1CCN(S)CC1,1543
carbamoyl,NC(=O)C1CCN(S)CC1,NC(=O)[C-]1CCN(S)CC1,1545

substituent,molecule,product,deprotonation enthalpy (kJ/mol)
carboxy,O=CCOC(=O)CC(=O)O,O=CCOC(=O)[CH-]C(=O)O,1371
methylsulfonyl,CS(=O)(=O)CC(=O)OCC=O,CS(=O)(=O)[CH-]C(=O)OCC=O,1396
trifluoromethyl,O=CCOC(=O)CC(F)(F)F,O=CCOC(=O)[CH-]C(F)(F)F,1432
methylthio,CSCC(=O)OCC=O,CS[CH-]C(=O)OCC=O,1465
bromo,O=CCOC(=O)CBr,O=CCOC(=O)[CH-]Br,1468
hydroxymethyl,O=CCOC(=O)CCO,O=CCOC(=O)[CH-]CO,1486
benzyl,O=CCOC(=O)CCc1ccccc1,O=CCOC(=O)[CH-]Cc1ccccc1,1492
hydroxy,O=CCOC(=O)CO,O=CCOC(=O)[CH-]O,1507